# Isomers, calculated (isolated molecules, 298.15 K)

## C15H28BNO4 (±1.3 kJ/mol)

{"isomer": "CC(C)(C)[C@H]1CC[C@@]23OCOC[C@H]2C[C@H](B(O)O)C[C@@H]3N1", "delta_h_relative_to_the_lowest_isomer_listed_kj_per_mol": 69}
{"isomer": "CC(C)(C)[C@H]1CC[C@]23OCOC[C@H]2C[C@H](B(O)O)C[C@H]3N1", "delta_h_relative_to_the_lowest_isomer_listed_kj_per_mol": 0}
{"isomer": "CC(C)(C)[C@H]1CC[C@]23OCOC[C@@H]2C[C@@H](B(O)O)C[C@@H]3N1", "delta_h_relative_to_the_lowest_isomer_listed_kj_per_mol": 6}
{"isomer": "CC(C)(C)[C@H]1CC[C@]23OCOC[C@H]2C[C@H](B(O)O)C[C@@H]3N1", "delta_h_relative_to_the_lowest_isomer_listed_kj_per_mol": 24}

## C9H14O3S (±2 kJ/mol)

{"isomer": "COC(=O)[C@H]1C=CCC[C@@H]1[S@@](C)=O", "delta_h_relative_to_the_lowest_isomer_listed_kj_per_mol": 0}
{"isomer": "COC[C@@H]1C=C[C@H](S(C)(=O)=O)C=C1", "delta_h_relative_to_the_lowest_isomer_listed_kj_per_mol": 70}

## C9H10O2 (±2 kJ/mol)

{"isomer": "C=CC(=O)/C=C/[C@H](O)C#CC", "delta_h_relative_to_the_lowest_isomer_listed_kj_per_mol": 249}
{"isomer": "CC#CC(=C=O)CCC(C)=O", "delta_h_relative_to_the_lowest_isomer_listed_kj_per_mol": 182}
{"isomer": "CCOc1ccccc1C=O", "delta_h_relative_to_the_lowest_isomer_listed_kj_per_mol": 0}

## C5H7ClOS (±0.8 kJ/mol)

{"isomer": "C#C[C@H](Cl)C[S@](C)=O", "delta_h_relative_to_the_lowest_isomer_listed_kj_per_mol": 0}
{"isomer": "C#C[C@H](Cl)C[S@@](C)=O", "delta_h_relative_to_the_lowest_isomer_listed_kj_per_mol": 1}

## C8H10FOPS (±0.9 kJ/mol)

{"isomer": "C[S@](=O)C[P@@H]c1ccc(F)cc1", "delta_h_relative_to_the_lowest_isomer_listed_kj_per_mol": 3}
{"isomer": "C[S@](=O)C[P@H]c1ccc(F)cc1", "delta_h_relative_to_the_lowest_isomer_listed_kj_per_mol": 0}

## C17H19N7 (±4 kJ/mol)

{"isomer": "Nc1cc(C[C@H](N)c2ccccc2)cc(C/C=C/n2ncnn2)n1", "delta_h_relative_to_the_lowest_isomer_listed_kj_per_mol": 0}
{"isomer": "C(=N\\c1[nH]nc2ccncc12)/c1cc(CC2CCCCC2)nnn1", "delta_h_relative_to_the_lowest_isomer_listed_kj_per_mol": 114}